# Conformers, calculated (isolated molecules, atoms numbered as in the SMILES, hydrogens last, ±0.1 kcal/mol)

## CC#CCC(=N)CN

conformer	shape	relative energy (kcal/mol)
1	C3-C4-C5-N6 117°; C4-C5-C7-N8 177°; C5-C7-N8-H17 -63°	0.00
2	C3-C4-C5-N6 -113°; C4-C5-C7-N8 -173°; C5-C7-N8-H17 -46°	0.02
3	C3-C4-C5-N6 -113°; C4-C5-C7-N8 63°; C5-C7-N8-H17 -167°	0.86
4	C3-C4-C5-N6 117°; C4-C5-C7-N8 -61°; C5-C7-N8-H17 167°	0.86
5	C3-C4-C5-N6 -111°; C4-C5-C7-N8 -166°; C5-C7-N8-H17 -26°	1.06

## S=C(COc1ccccc1)Oc1ccccc1

conformer	shape	relative energy (kcal/mol)
1	S1-C2-C3-O4 -155°; C2-C3-O4-C5 65°; C3-O4-C5-C6 8°; S1-C2-O11-C12 7°; C2-O11-C12-C13 -89°	0.00
2	S1-C2-C3-O4 -158°; C2-C3-O4-C5 68°; C3-O4-C5-C6 4°; S1-C2-O11-C12 5°; C2-O11-C12-C13 -92°	0.01
3	S1-C2-C3-O4 -16°; C2-C3-O4-C5 -75°; C3-O4-C5-C6 -180°; S1-C2-O11-C12 -2°; C2-O11-C12-C13 -94°	1.30
4	S1-C2-C3-O4 -24°; C2-C3-O4-C5 -72°; C3-O4-C5-C6 179°; S1-C2-O11-C12 1°; C2-O11-C12-C13 -100°	1.38
5	S1-C2-C3-O4 -27°; C2-C3-O4-C5 -70°; C3-O4-C5-C6 -5°; S1-C2-O11-C12 2°; C2-O11-C12-C13 81°	1.46

## N#CCCC(=O)OC(=O)Cc1ccco1

conformer	shape	relative energy (kcal/mol)
1	C2-C3-C4-C5 -72°; C3-C4-C5-O6 -4°; C4-C5-O7-C8 -166°; C5-O7-C8-O9 -133°; O7-C8-C10-C11 33°	0.00
2	C2-C3-C4-C5 -76°; C3-C4-C5-O6 -14°; C4-C5-O7-C8 -171°; C5-O7-C8-O9 -128°; O7-C8-C10-C11 41°	0.80
3	C2-C3-C4-C5 -70°; C3-C4-C5-O6 -9°; C4-C5-O7-C8 162°; C5-O7-C8-O9 137°; O7-C8-C10-C11 -34°	1.84
4	C2-C3-C4-C5 -175°; C3-C4-C5-O6 54°; C4-C5-O7-C8 59°; C5-O7-C8-O9 12°; O7-C8-C10-C11 60°	2.90
5	C2-C3-C4-C5 -174°; C3-C4-C5-O6 56°; C4-C5-O7-C8 58°; C5-O7-C8-O9 11°; O7-C8-C10-C11 57°	2.91

## C#CC[C@H](CN)Cc1cccs1

conformer	shape	relative energy (kcal/mol)
1	C2-C3-C4-C5 -177°; C3-C4-C5-N6 179°; C4-C5-N6-H19 171°; C3-C4-C7-C8 60°; C4-C7-C8-C9 -89°	0.00
2	C2-C3-C4-C5 -53°; C3-C4-C5-N6 -56°; C4-C5-N6-H19 81°; C3-C4-C7-C8 -175°; C4-C7-C8-C9 -107°	0.05
3	C2-C3-C4-C5 58°; C3-C4-C5-N6 54°; C4-C5-N6-H19 165°; C3-C4-C7-C8 -60°; C4-C7-C8-C9 -69°	0.41
4	C2-C3-C4-C5 -171°; C3-C4-C5-N6 64°; C4-C5-N6-H19 72°; C3-C4-C7-C8 -173°; C4-C7-C8-C9 -110°	0.48
5	C2-C3-C4-C5 66°; C3-C4-C5-N6 172°; C4-C5-N6-H19 65°; C3-C4-C7-C8 -58°; C4-C7-C8-C9 104°	0.62

## NCCc1cccc(C=O)c1

conformer	shape	relative energy (kcal/mol)
1	H12-N1-C2-C3 67°; N1-C2-C3-C4 -63°; C2-C3-C4-C5 98°; C7-C8-C9-O10 -179°	0.00
2	H12-N1-C2-C3 -175°; N1-C2-C3-C4 -63°; C2-C3-C4-C5 -80°; C7-C8-C9-O10 0°	0.10
3	H12-N1-C2-C3 -66°; N1-C2-C3-C4 -178°; C2-C3-C4-C5 91°; C7-C8-C9-O10 -180°	0.74
4	H12-N1-C2-C3 176°; N1-C2-C3-C4 -179°; C2-C3-C4-C5 -92°; C7-C8-C9-O10 179°	0.94
5	H12-N1-C2-C3 73°; N1-C2-C3-C4 70°; C2-C3-C4-C5 -80°; C7-C8-C9-O10 179°	1.24

## C=Cc1c[nH]c2cc(N(C)C)ccc12

conformer	shape	relative energy (kcal/mol)
1	C1-C2-C3-C4 -178°; C7-C8-N9-C10 -156°	0.00
2	C1-C2-C3-C4 -19°; C7-C8-N9-C10 -14°	1.01
3	C1-C2-C3-C4 -2°; C7-C8-N9-C10 -107°	3.13